A relaxed molecule: calculated positions (Å); atoms in no particular order

20
C4H8B2O6
H -0.082 -2.431 0.914
O 1.316 -0.411 -2.193
B -2.083 1.851 0.802
C 1.562 -1.143 0.279
H -1.848 -0.896 1.086
H -3.731 2.026 1.804
O -0.068 1.376 -0.453
H 2.268 -2.568 -2.703
H -1.252 3.289 -0.131
O -2.027 3.143 0.420
O 2.082 0.106 0.717
H 1.611 0.806 0.252
H 2.172 -1.896 0.776
C -0.909 0.868 0.308
H 0.882 0.337 -1.763
C -0.900 -0.537 0.708
C 0.137 -1.400 0.655
O 2.240 -2.527 -1.744
O -3.082 1.359 1.570
B 1.712 -1.355 -1.306

Bonds of each atom but hydrogen, with their lengths:
O2: H15 0.966, B20 1.355
B3: O10 1.348, C14 1.609, O19 1.353
C4: O11 1.422, H13 1.089, C17 1.496, B20 1.606
O7: C14 1.243
O10: B3 1.348, H9 0.962
O11: C4 1.422, H12 0.963
C14: B3 1.609, O7 1.243, C16 1.461
C16: H5 1.082, C14 1.461, C17 1.350
C17: H1 1.085, C4 1.496, C16 1.350
O18: H8 0.960, B20 1.358
O19: B3 1.353, H6 0.960
B20: O2 1.355, C4 1.606, O18 1.358

Double bonds: O7=C14, C16=C17

C4 [C@H]: H13, O11, B20 anticlockwise seen from C17
C16=C17 Z: C14 and C4 on the same side

SMILES: O=C(/C=C\[C@H](O)B(O)O)B(O)O

Atoms in the order of the SMILES: O7, C14, C16, C17, C4, O11, B20, O18, O2, B3, O19, O10